## Enthalpies of homolysis of CC(=N)CF, computed (gas phase, 298.15 K, ±0.017 eV)

bond: radicals formed | enthalpy of homolysis (eV)
C-F: [CH2]C(C)=N + [F] | 4.483
C-H: [CH2]C(=N)CF + [H] | 4.058
N-H: CC(=[N])CF + [H] | 4.013
C-C: [CH3] + N=[C]CF | 3.967
C-H: CC(=N)[CH]F + [H] | 3.904
C-C: C[C]=N + [CH2]F | 3.874